Computed geometry (isolated molecules, Å, at the energy minimum)

40
C17H18N4S
C 0.2728 -0.4727 -0.0075
C -4.3471 3.2827 1.6537
C 4.5962 -1.0758 -1.1949
C -3.4451 -1.3869 2.1449
H 3.9265 0.9537 -1.5680
C -4.7656 2.0915 2.2230
N -5.9037 2.1965 2.9820
H 2.4269 1.0496 0.4960
C -2.3249 -1.1820 1.3207
C 1.4660 -0.2590 -0.8867
H 4.7618 -1.0539 -3.3410
H 2.5688 -0.2144 -3.2446
C -2.0019 0.0662 0.8211
C 4.0134 0.2590 -0.7276
H 2.7805 -0.6427 0.7687
H -0.8637 1.1526 -0.6795
H 0.3438 -1.3014 0.6934
C 4.1410 -1.5343 -2.5818
C 2.6760 -1.2510 -2.9159
H -1.7096 -2.0297 1.0543
H 1.2483 0.5840 -1.5511
H 4.3292 -2.6066 -2.6695
S -5.4450 4.4998 2.1234
H -5.1502 -0.4921 3.1049
H -3.6523 -2.3824 2.5114
C 1.6833 -1.4924 -1.7766
H 4.7090 0.7193 -0.0240
C -4.2830 -0.3488 2.4775
C -0.8261 0.2903 -0.0276
H 4.3366 -1.8357 -0.4531
H 0.7145 -1.7609 -2.2020
N -6.3681 3.3892 3.0211
N -2.5390 2.3833 0.6241
H 5.6859 -1.0211 -1.1954
H 1.9978 -2.3435 -1.1636
H 2.3981 -1.8641 -3.7745
C 2.6694 0.1152 -0.0147
C -2.8700 1.1513 1.1465
C -3.9986 0.9309 1.9726
N -3.2520 3.4366 0.8604
SMILES: C(=C\C1CCCCCC1)/c1cccc2c1nnc1snnc12

16
C6H5F5
H 1.2074 0.6165 -0.7933
C 0.4231 0.5977 -0.0443
H 1.8720 2.7879 -0.1141
C 1.1153 2.8570 0.6660
C -0.2350 -1.6434 -0.7786
F 1.7449 3.0794 1.8510
C -0.4028 -0.5938 0.0290
C 0.2557 1.6498 0.7624
H -0.5152 1.6715 1.5227
F -0.3432 -3.9540 -0.4600
F -1.7261 -3.0819 -1.8571
H -1.1851 -0.6155 0.7767
H 0.5313 -1.6714 -1.5413
F -2.0089 -2.7908 0.2595
F 0.3518 3.9558 0.4219
C -1.0853 -2.8647 -0.7007
SMILES: FC(F)/C=C/C=C/C(F)(F)F

16
C6H5F5
C -0.3899 2.2731 1.2700
F 1.1229 -0.5427 -2.7462
F 0.4728 2.8927 2.1201
H 0.3606 0.5280 -0.7713
F -0.0569 -2.3303 -2.9882
H -0.0269 -2.4761 -0.3195
C -0.4827 -0.2335 1.1115
C -0.6921 0.9086 1.7786
H -0.7495 -1.1626 1.6003
H 0.0400 2.3113 0.2730
C 0.2413 -1.5495 -0.8086
H -1.1137 0.8882 2.7745
F 1.9210 -2.4550 -2.1528
C 0.0736 -0.3598 -0.2259
C 0.8090 -1.7085 -2.1771
F -1.5295 3.0163 1.2616
SMILES: FC(F)/C=C\C=C\C(F)(F)F

17
C9H6BrCl
C -0.1935 1.5902 3.1877
C 1.1122 0.0382 -1.3294
Br 0.0243 0.4699 4.7063
C -0.8158 -0.4337 0.0286
Cl -1.2644 -2.3898 -3.4146
H -0.8436 2.4320 3.3658
H -2.2822 -1.7351 -0.8529
C 0.4136 0.2124 -0.1344
H 1.1430 -0.8945 -3.2711
C -1.3346 -1.2327 -0.9766
C 0.9877 1.0577 0.9190
H -1.3639 -0.3100 0.9532
C 0.6025 -0.7601 -2.3463
H 1.9700 1.4780 0.7312
H 2.0652 0.5315 -1.4671
C -0.6189 -1.3898 -2.1596
C 0.3984 1.3359 2.0603
SMILES: Clc1ccc(C=C=CBr)cc1

19
C8H5N5O
N -2.4049 -0.0786 0.5913
C -0.0048 0.1031 0.3948
C -1.3801 -0.6609 -1.4806
C -0.2518 -0.7932 -2.2300
C -1.2794 -0.2064 -0.1409
C -1.0780 0.6180 2.2713
H -2.3595 -0.8924 -1.8728
H -0.3114 -1.1455 -3.2511
C 1.1492 -0.0338 -0.3866
H 1.9952 -0.7103 -3.4734
N -2.3183 0.3410 1.8260
H 2.1074 0.2113 0.0497
N 0.9887 1.6799 4.6845
N 2.1366 -0.6735 -2.4807
H 2.9977 -0.2449 -2.1935
C 1.0344 -0.4771 -1.6901
N 0.0696 0.5390 1.6782
C 0.0255 1.3716 4.1208
O -1.1160 1.0528 3.5833
SMILES: N#COc1nnc2ccc(N)cc2n1

22
C8H12O2
H -3.0671 2.0393 0.2905
O 1.9487 -2.1365 -1.7816
C 1.6924 -1.7238 -0.6670
C -1.1427 1.0234 0.7033
H -0.5164 2.8125 1.8784
C -1.0225 0.5394 -0.6829
H -2.7742 1.7113 2.0580
C 2.7570 -1.2745 0.2883
O -0.4851 -0.9220 -2.4225
H 0.1828 -1.3242 0.8264
C -2.3504 1.8478 1.0751
C -1.0063 2.5038 0.9677
H -0.2256 -2.5776 -0.3608
H 2.7113 -1.8791 1.1948
H 3.7376 -1.3575 -0.1689
H -0.8215 3.1356 0.1118
C 0.2463 -1.6025 -0.2207
H 2.5604 -0.2423 0.5806
H 0.2568 -1.5153 -2.6047
H -1.4674 1.1592 -1.4537
C -0.4474 -0.5944 -1.0951
H -0.7670 0.3772 1.4830
SMILES: CC(=O)C/C(O)=C\C1CC1